Distorted molecules, calculated positions (Å) and forces (eV/Å, ±0.009). Atoms in the order of the SMILES, hydrogens last

[SiH3]CCS

Energy above the relaxed shape: 0.31 eV

{"atoms": ["Si", "C", "C", "S", "H", "H", "H", "H", "H", "H", "H", "H"],
 "positions": [[-0.21, 0.88, 1.48], [-0.56, -0.03, -0.05], [0.66, -0.64, -0.68], [0.29, -1.65, -2.19], [0.82, 1.92, 1.25], [0.46, -0.07, 2.55], [-1.36, 1.57, 2.08], [-1.01, 0.66, -0.73], [-1.32, -0.75, 0.11], [1.41, 0.04, -0.87], [1.11, -1.34, 0.01], [-0.16, -0.58, -2.96]],
 "forces": [[1.47, 0.0, 2.0], [0.32, 0.21, -0.31], [-1.12, -2.07, -0.06], [-0.19, 1.39, -0.15], [-0.11, -0.09, -0.12], [-0.75, 0.73, -0.92], [-0.22, -0.14, -0.02], [-0.37, 0.81, -0.78], [-0.75, -1.07, 0.27], [1.36, 1.62, -0.7], [-0.03, -0.41, 0.11], [0.4, -0.97, 0.68]]}

Bond to hydrogen, length, relaxed length, force on H away from its neighbour:
Si1–H5 1.48 1.48 -0.12
Si1–H6 1.58 1.48 -1.38
Si1–H7 1.47 1.47 0.10
C2–H8 1.07 1.09 1.18
C2–H9 1.06 1.10 1.31
C3–H10 1.03 1.09 2.19
C3–H11 1.08 1.08 0.32
S4–H12 1.39 1.34 -1.25

O=[N+]([O-])C/N=C/C(F)F

Energy above the relaxed shape: 1.12 eV

{"atoms": ["O", "N", "O", "C", "N", "C", "C", "F", "F", "H", "H", "H", "H"],
 "positions": [[-1.52, 0.76, 2.98], [-0.66, 0.39, 2.28], [0.47, 0.5, 2.54], [-1.08, -0.02, 0.92], [-0.2, 0.43, -0.07], [0.4, -0.4, -0.88], [1.2, 0.09, -1.94], [2.35, -0.67, -1.79], [0.74, -0.25, -3.18], [-1.1, -1.02, 0.96], [-2.09, 0.53, 0.87], [0.05, -1.4, -0.81], [1.45, 1.14, -1.93]],
 "forces": [[-4.05, 0.72, 2.8], [0.17, 0.84, -2.19], [4.45, -0.6, 0.31], [-1.64, 3.3, -0.34], [2.37, 0.63, -1.9], [-4.86, 1.8, 3.7], [2.72, -1.0, -2.09], [0.17, 0.62, -0.27], [-0.32, 0.3, 0.59], [-0.81, -4.1, 0.15], [1.38, -1.31, -0.46], [0.51, -1.51, -0.43], [-0.08, 0.31, 0.15]]}

Bond to hydrogen, length, relaxed length, force on H away from its neighbour:
C4–H10 1.00 1.09 4.12
C4–H11 1.15 1.09 -1.82
C6–H12 1.06 1.10 1.23
C7–H13 1.08 1.09 0.28